Bond dissociation enthalpy by substituent (calculated, gas phase, 298.15 K, from a machine-learned potential, ±0.5 kcal/mol)

substituent	molecule	product	bond dissociation enthalpy (kcal/mol)
methoxycarbonyl	COC(=O)N1CCOC(CN)C1	COC(=O)N1CCO[C](CN)C1 + [H]	96.7
nitro	NCC1CN([N+](=O)[O-])CCO1	NC[C]1CN([N+](=O)[O-])CCO1 + [H]	97.0
amino	NCC1CN(N)CCO1	NC[C]1CN(N)CCO1 + [H]	96.3
acetoxy	CC(=O)ON1CCOC(CN)C1	CC(=O)ON1CCO[C](CN)C1 + [H]	96.9
tert-butyl	CC(C)(C)N1CCOC(CN)C1	CC(C)(C)N1CCO[C](CN)C1 + [H]	96.5
cyano	N#CN1CCOC(CN)C1	N#CN1CCO[C](CN)C1 + [H]	97.2
methyl	CN1CCOC(CN)C1	CN1CCO[C](CN)C1 + [H]	96.5
aminomethyl	NCC1CN(CN)CCO1	NC[C]1CN(CN)CCO1 + [H]	96.3
formyl	NCC1CN(C=O)CCO1	NC[C]1CN(C=O)CCO1 + [H]	96.9
H	NCC1CNCCO1	NC[C]1CNCCO1 + [H]	95.9
fluoro	NCC1CN(F)CCO1	NC[C]1CN(F)CCO1 + [H]	96.5
carboxy	NCC1CN(C(=O)O)CCO1	NC[C]1CN(C(=O)O)CCO1 + [H]	96.8